**Calculated molecules in contact (isolated molecules, best geometry found, against the relaxed molecules far apart, from a machine-learned potential, ±0.1 kcal/mol)**

pair                                        interaction energy (kcal/mol)
COC (dimethyl ether) with CCCC (butane)     -2.3
C=C/C=N/C#N with CC (ethane)                -2.4
Cl/C=C/CCl with Cl (hydrogen chloride)      -4.2
CC[C@@H](Br)CF with CC=O (acetaldehyde)     -4.2
O=C/C=C/CO with Fc1ccccc1 (fluorobenzene)   -4.6
O=C[O-] (formate) with CC (ethane)          -5.2
CC(=S)C#N with CN (methylamine)             -5.6
CC(C)CCBr with CC(N)=O (acetamide)          -5.6
COCCS with ClC(Cl)Cl (chloroform)           -5.8
c1cc[nH]c1 (pyrrole) with O=CC=O (glyoxal)  -6.1
CONC(=O)O with CNC (dimethylamine)          -14.2
C[O-] (methoxide) with CCl (chloromethane)  -14.9

23
COC and CCCC, interaction energy -2.3 kcal/mol
C -1.1293 2.3489 0.9316
O -1.5177 1.0383 0.5969
C -2.2492 1.0188 -0.6056
H -0.5680 2.2972 1.8601
H -0.4968 2.7877 0.1524
H -2.0025 2.9939 1.0731
H -2.5803 -0.0025 -0.7710
H -1.6302 1.3388 -1.4501
H -3.1238 1.6743 -0.5444
C 0.8471 -2.5276 1.2135
C 1.2816 -1.1852 0.6449
C 0.9022 -1.0257 -0.8198
C 1.3456 0.3111 -1.3940
H 1.3166 -3.3500 0.6724
H -0.2333 -2.6483 1.1284
H 1.1117 -2.6251 2.2655
H 2.3637 -1.0698 0.7515
H 0.8175 -0.3770 1.2142
H 1.3422 -1.8419 -1.3993
H -0.1818 -1.1252 -0.9135
H 0.9085 1.1319 -0.8250
H 2.4303 0.4142 -1.3457
H 1.0461 0.4233 -2.4359

18
C=C/C=N/C#N and CC, interaction energy -2.4 kcal/mol
C 0.3099 -1.9755 2.1740
C 0.9055 -0.8253 1.8377
C 1.3334 -0.5786 0.4783
N 1.8780 0.5447 0.1620
C 2.2263 0.7179 -1.1246
N 2.5471 0.9561 -2.2160
H -0.0200 -2.1658 3.1837
H 0.1417 -2.7506 1.4382
H 1.0796 -0.0360 2.5559
H 1.1692 -1.3651 -0.2584
C -1.3929 0.2641 -1.3837
C -1.4970 1.6052 -0.6715
H -2.2412 0.1045 -2.0476
H -0.4885 0.2074 -1.9893
H -1.3792 -0.5616 -0.6710
H -0.6462 1.7733 -0.0122
H -2.4021 1.6602 -0.0684
H -1.5237 2.4252 -1.3870

11
Cl/C=C/CCl and Cl, interaction energy -4.2 kcal/mol
Cl 2.0460 0.7296 -2.2784
C 0.9813 0.0072 -1.1377
C -0.2667 0.4285 -0.9570
C -1.1599 -0.2286 0.0300
Cl -1.5267 0.8954 1.3944
H 1.4198 -0.8075 -0.5810
H -0.6531 1.2669 -1.5201
H -0.7027 -1.1092 0.4704
H -2.1250 -0.4858 -0.3948
Cl 1.4801 -0.7618 2.5507
H 0.5069 0.0653 2.4234